Bond lengths and angles of COCC[P@@H]C=O, calculated (isolated molecules, atoms numbered as in the SMILES, hydrogens last)

bond: length (Å)
C1-O2: 1.409
O2-C3: 1.411
C3-C4: 1.511
C4-P5: 1.842
P5-C6: 1.842
C6=O7: 1.210

angle: value (degrees)
C1-O2-C3: 111.7
O2-C3-C4: 107.8
C3-C4-P5: 110.9
C4-P5-C6: 98.7
P5-C6-O7: 124.2